Computed enthalpies of homolysis (gas phase, 298.15 K, machine-learned potential, ±0.6 kcal/mol):

**COCCC(=O)CC(O)Cl**

bond	radicals formed	enthalpy of homolysis (kcal/mol)
O-H	COCCC(=O)CC([O])Cl + hydrogen atom, [H]	107.7
C-O	COCCC(=O)C[CH]Cl + hydroxyl radical, [OH]	98.0
C-H	[CH2]OCCC(=O)CC(O)Cl + hydrogen atom, [H]	97.5
C-H	COCCC(=O)C[C](O)Cl + hydrogen atom, [H]	96.2
C-H	CO[CH]CC(=O)CC(O)Cl + hydrogen atom, [H]	94.8
C-H	COC[CH]C(=O)CC(O)Cl + hydrogen atom, [H]	94.6
C-H	COCCC(=O)[CH]C(O)Cl + hydrogen atom, [H]	93.2
C-C	[CH2]COC + O=[C]CC(O)Cl	87.4
C-C	COCC[C]=O + [CH2]C(O)Cl	86.3
C-O	methoxy radical, C[O] + [CH2]CC(=O)CC(O)Cl	85.6
C-O	methyl radical, [CH3] + [O]CCC(=O)CC(O)Cl	84.4
C-C	[CH2]C(=O)CCOC + O[CH]Cl	84.1
C-Cl	COCCC(=O)C[CH]O + chlorine atom, [Cl]	83.3
C-C	[CH2]OC + [CH2]C(=O)CC(O)Cl	81.1

**CP(C)c1cccc2c1CC(CO)CO2**

bond	radicals formed	enthalpy of homolysis (kcal/mol)
C-H	CP(C)c1cc[c]c2c1CC(CO)CO2 + hydrogen atom, [H]	114.7
C-H	CP(C)c1c[c]cc2c1CC(CO)CO2 + hydrogen atom, [H]	112.3
C-H	CP(C)c1[c]ccc2c1CC(CO)CO2 + hydrogen atom, [H]	111.5
O-H	CP(C)c1cccc2c1CC(C[O])CO2 + hydrogen atom, [H]	104.7
C-H	CP(C)c1cccc2c1C[C](CO)CO2 + hydrogen atom, [H]	99.3
C-H	[CH2]P(C)c1cccc2c1CC(CO)CO2 + hydrogen atom, [H]	97.7
C-H	CP(C)c1cccc2c1CC(CO)[CH]O2 + hydrogen atom, [H]	95.4
C-H	CP(C)c1cccc2c1CC([CH]O)CO2 + hydrogen atom, [H]	95.3
C-O	[CH2]C1COc2cccc(P(C)C)c2C1 + hydroxyl radical, [OH]	94.2
C-C	CP(C)c1cccc2c1C[CH]CO2 + [CH2]O	87.2
C-H	CP(C)c1cccc2c1[CH]C(CO)CO2 + hydrogen atom, [H]	85.5
C-P	C[P]C + OCC1COc2ccc[c]c2C1	84.4
C-P	methyl radical, [CH3] + C[P]c1cccc2c1CC(CO)CO2	69.9

**CCc1cc(OC(C)=O)nc(C(=O)OC)n1**

bond	radicals formed	enthalpy of homolysis (kcal/mol)
C-H	CCc1[c]c(OC(C)=O)nc(C(=O)OC)n1 + hydrogen atom, [H]	114.3
C-H	[CH2]Cc1cc(OC(C)=O)nc(C(=O)OC)n1 + hydrogen atom, [H]	102.1
C-C	ethyl radical, [CH2]C + COC(=O)c1n[c]cc(OC(C)=O)n1	101.2
C-H	[CH2]OC(=O)c1nc(CC)cc(OC(C)=O)n1 + hydrogen atom, [H]	99.1
C-O	CCc1cc(OC(C)=O)nc([C]=O)n1 + methoxy radical, C[O]	98.7
C-H	[CH2]C(=O)Oc1cc(CC)nc(C(=O)OC)n1 + hydrogen atom, [H]	98.5
C-O	CCc1c[c]nc(C(=O)OC)n1 + CC([O])=O	98.3
C-C	CCc1cc(OC(C)=O)n[c]n1 + CO[C]=O	97.7
C-C	CCc1cc(O[C]=O)nc(C(=O)OC)n1 + methyl radical, [CH3]	92.7
C-H	C[CH]c1cc(OC(C)=O)nc(C(=O)OC)n1 + hydrogen atom, [H]	88.3
C-O	CCc1cc([O])nc(C(=O)OC)n1 + acetyl radical, C[C]=O	86.4
C-O	CCc1cc(OC(C)=O)nc(C([O])=O)n1 + methyl radical, [CH3]	86.1
C-C	methyl radical, [CH3] + [CH2]c1cc(OC(C)=O)nc(C(=O)OC)n1	80.7

**CSc1cccc(NC(=O)CC2CC2)c1**

bond	radicals formed	enthalpy of homolysis (kcal/mol)
C-H	CSc1cc[c]c(NC(=O)CC2CC2)c1 + hydrogen atom, [H]	113.8
C-H	CSc1[c]ccc(NC(=O)CC2CC2)c1 + hydrogen atom, [H]	113.8
C-H	CSc1c[c]cc(NC(=O)CC2CC2)c1 + hydrogen atom, [H]	112.7
C-H	CSc1[c]c(NC(=O)CC2CC2)ccc1 + hydrogen atom, [H]	112.0
C-N	CSc1c[c]ccc1 + [NH]C(=O)CC1CC1	111.7
C-H	CSc1cccc(NC(=O)CC2[CH]C2)c1 + hydrogen atom, [H]	109.0
C-H	CSc1cccc(NC(=O)C[C]2CC2)c1 + hydrogen atom, [H]	106.2
N-H	CSc1cccc([N]C(=O)CC2CC2)c1 + hydrogen atom, [H]	96.5
C-C	[CH2]C(=O)Nc1cccc(SC)c1 + [CH]1CC1	95.5
C-H	[CH2]Sc1cccc(NC(=O)CC2CC2)c1 + hydrogen atom, [H]	94.5
C-H	CSc1cccc(NC(=O)[CH]C2CC2)c1 + hydrogen atom, [H]	91.0
C-S	C[S] + O=C(CC1CC1)Nc1c[c]ccc1	87.1
C-C	CSc1cccc(N[C]=O)c1 + [CH2]C1CC1	85.6
C-N	CSc1cccc([NH])c1 + O=[C]CC1CC1	84.7
C-S	methyl radical, [CH3] + O=C(CC1CC1)Nc1cccc([S])c1	67.9

**CC(=O)Nc1cc(F)nc(CN)c1**

bond	radicals formed	enthalpy of homolysis (kcal/mol)
C-F	CC(=O)Nc1c[c]nc(CN)c1 + fluorine atom, [F]	127.0
C-H	CC(=O)Nc1[c]c(F)nc(CN)c1 + hydrogen atom, [H]	116.0
C-H	CC(=O)Nc1[c]c(CN)nc(F)c1 + hydrogen atom, [H]	114.8
C-N	CC([NH])=O + NCc1c[c]cc(F)n1	111.4
N-H	CC(=O)[N]c1cc(F)nc(CN)c1 + hydrogen atom, [H]	102.2
N-H	CC(=O)Nc1cc(F)nc(C[NH])c1 + hydrogen atom, [H]	99.4
C-H	[CH2]C(=O)Nc1cc(F)nc(CN)c1 + hydrogen atom, [H]	98.0
C-C	CC(=O)Nc1c[c]nc(F)c1 + [CH2]N	94.5
C-C	methyl radical, [CH3] + NCc1cc(N[C]=O)cc(F)n1	88.7
C-N	acetyl radical, C[C]=O + [NH]c1cc(F)nc(CN)c1	87.8
C-H	CC(=O)Nc1cc(F)nc([CH]N)c1 + hydrogen atom, [H]	79.6
C-N	[CH2]c1cc(NC(C)=O)cc(F)n1 + amino radical, [NH2]	75.5

**C#CC1CN1C=O**

bond	radicals formed	enthalpy of homolysis (kcal/mol)
C-H	[C]#CC1CN1C=O + hydrogen atom, [H]	132.9
C-C	[C]#C + O=CN1[CH]C1	129.6
C-H	C#CC1[CH]N1C=O + hydrogen atom, [H]	107.2
C-H	C#C[C]1CN1C=O + hydrogen atom, [H]	98.0
C-H	C#CC1CN1[C]=O + hydrogen atom, [H]	95.0
C-N	C#CC1C[N]1 + formyl radical, [CH]=O	84.1